# Computed heats of reaction (isolated molecules, 298.15 K, machine-learned potential, ±0.9 kcal/mol)

reaction: heat of reaction (kcal/mol), ΔG (kcal/mol), log10 K
CSc1ccc(-c2ccccc2)cc1C(=O)O + CO (methanol) = COC(=O)c1cc(-c2ccccc2)ccc1SC + O (water): -5.9, -4.6, 3.4
CSc1ccc(-c2ccccc2)cc1C(=O)O + C (methane) = CSc1ccc(-c2ccccc2)cc1C + O=CO (formic acid): 6.4, 3.3, -2.4
CSc1ccc(C(=O)O)cc1C=O + ClCl (chlorine) = CSc1c(Cl)cc(C(=O)O)cc1C=O + Cl (hydrogen chloride): -25.5, -25.1, 18.4
CSc1ccc(C(=O)O)cc1C=O + O[N+](=O)[O-] (nitric acid) = CSc1cc([N+](=O)[O-])c(C(=O)O)cc1C=O + O (water): -21.1, -19.5, 14.3
CSc1ccc(C(C)=O)cc1C(C)=O + O[N+](=O)[O-] (nitric acid) = CSc1c(C(C)=O)cc(C(C)=O)cc1[N+](=O)[O-] + O (water): -24.8, -23.3, 17.1
CSc1ccc(C(C)=O)cc1C(C)=O + ClCl (chlorine) = CSc1c(Cl)cc(C(C)=O)cc1C(C)=O + Cl (hydrogen chloride): -27.1, -26.5, 19.4